**Proton affinities of CC1CCCC(O)O1 (computed, isolated molecules, 298.15 K, ±0.02 eV)**

{"ion_formed": "CC1CCCC(O)[OH+]1", "atom": "O", "proton_affinity_ev": 8.694}